## Computed enthalpies of isomers of C15H27N3O3S2 (gas phase, 298.15 K, from a machine-learned potential, ±0.3 kcal/mol)

isomer: relative enthalpy (kcal/mol)
C[C@H](N1OCC[C@H](CN)[C@@H]2CCO[C@H]21)[C@@]12CNO[C@@H]1SCSC2: 0.0
C[C@H](N1OCC[C@H](CN)[C@H]2CCO[C@@H]21)[C@]12CNO[C@H]1SCSC2: 1.1
C[C@H](N1OCC[C@H](CN)[C@H]2CCO[C@H]21)[C@]12CNO[C@@H]1SCSC2: 1.5
C[C@H](N1OCC[C@H](CN)[C@@H]2CCO[C@@H]21)[C@]12CNO[C@@H]1SCSC2: 4.5